**Heats of reaction (calculated, isolated molecules, 298.15 K, ±4 kJ/mol)**

{"reaction": "C=Cc1ccc(Cc2ccccc2)nc1 + O[N+](=O)[O-] -> C=Cc1cnc(Cc2ccccc2)c([N+](=O)[O-])c1 + O", "type": "nitration of the aromatic ring with nitric acid", "reaction_enthalpy_kj_per_mol": -112}
{"reaction": "C=Cc1ccc(Cc2ccccc2)nc1 + [H][H] -> CCc1ccc(Cc2ccccc2)nc1", "type": "hydrogenation of the C=C bond", "reaction_enthalpy_kj_per_mol": -118}
{"reaction": "C=Cc1ccc(Cc2ccccc2)nc1 + ClCl -> C=Cc1cnc(Cc2ccccc2)c(Cl)c1 + Cl", "type": "chlorination of the aromatic ring", "reaction_enthalpy_kj_per_mol": -122}
{"reaction": "C=Cc1ccc(Cc2ccccc2)nc1 + Cl -> CC(Cl)c1ccc(Cc2ccccc2)nc1", "type": "addition of hydrogen chloride to the C=C bond", "reaction_enthalpy_kj_per_mol": -59}
{"reaction": "C=CCN(C)C(=O)Cc1ccc([N+](=O)[O-])cc1 + ClCl -> C=CCN(C)C(=O)Cc1ccc([N+](=O)[O-])c(Cl)c1 + Cl", "type": "chlorination of the aromatic ring", "reaction_enthalpy_kj_per_mol": -92}
{"reaction": "C=CCN(C)C(=O)Cc1ccc([N+](=O)[O-])cc1 + C=CC=C -> CN(CC1CC=CCC1)C(=O)Cc1ccc([N+](=O)[O-])cc1", "type": "Diels-Alder reaction with 1,3-butadiene", "reaction_enthalpy_kj_per_mol": -170}
{"reaction": "C=CCN(C)C(=O)Cc1ccc([N+](=O)[O-])cc1 + O -> CN(CCCO)C(=O)Cc1ccc([N+](=O)[O-])cc1", "type": "addition of water to the C=C bond", "reaction_enthalpy_kj_per_mol": -53}
{"reaction": "C=CCN(C)C(=O)Cc1ccc([N+](=O)[O-])cc1 + ClCl -> C=CC(Cl)N(C)C(=O)Cc1ccc([N+](=O)[O-])cc1 + Cl", "type": "chlorination of a saturated carbon", "reaction_enthalpy_kj_per_mol": -124}
{"reaction": "NCCNC(=O)C(N)S + ClCl -> NCCNC(=O)C(N)(S)Cl + Cl", "type": "chlorination of a saturated carbon", "reaction_enthalpy_kj_per_mol": -116}
{"reaction": "NCCNC(=O)C(N)S + C -> CCN + CNC(=O)C(N)S", "type": "exchange of groups with methane", "reaction_enthalpy_kj_per_mol": 24}
{"reaction": "NCCNC(=O)C(N)S + ClCl -> NC(Cl)CNC(=O)C(N)S + Cl", "type": "chlorination of a saturated carbon", "reaction_enthalpy_kj_per_mol": -148}
{"reaction": "NCCNC(=O)C(N)S + C -> CCNC(=O)C(N)S + CN", "type": "exchange of groups with methane", "reaction_enthalpy_kj_per_mol": 24}